Calculated positions (pm), relaxed molecules. Atoms in the order of the SMILES, hydrogens last

# C#C/C(=C/C1CCC1)C1CC1

Bonds of each atom but hydrogen, with their lengths:
C1: C2 120.8, H12 106.1
C2: C1 120.8, C3 143.3
C3: C2 143.3, C4 134.6, C9 149.5
C4: C3 134.6, C5 148.4, H13 108.5
C5: C4 148.4, C6 155.1, C8 155.3, H14 108.8
C6: C5 155.1, C7 154.3, H15 108.7, H16 109.1
C7: C6 154.3, C8 154.3, H17 108.9, H18 108.8
C8: C5 155.3, C7 154.3, H19 108.8, H20 109.1
C9: C3 149.5, C10 150.4, C11 150.3, H21 108.2
C10: C9 150.4, C11 150.2, H22 108.0, H23 107.9
C11: C9 150.3, C10 150.2, H24 108.0, H25 107.8

C3=C4 E: C2 and C5 on opposite sides

atom x y z
C1 128.6 23.2 383.4
C2 78.8 9.5 274.2
C3 15.1 -5.6 146.7
C4 89.1 -34.1 38.0
C5 38.1 -56.5 -99.5
C6 101.0 -170.9 -183.2
C7 89.9 -80.3 -307.6
C8 83.1 40.6 -212.0
C9 -133.5 11.1 145.1
C10 -197.9 108.4 50.2
C11 -192.2 139.3 197.1
H12 173.6 34.7 478.8
H13 196.6 -41.8 50.8
H14 -70.3 -65.6 -100.2
H15 50.1 -266.9 -183.9
H16 205.3 -185.7 -154.8
H17 -5.0 -95.2 -358.9
H18 170.7 -83.3 -380.4
H19 16.7 123.2 -236.7
H20 182.7 79.7 -190.9
H21 -189.7 -78.5 167.8
H22 -132.1 164.2 -14.8
H23 -293.1 81.7 7.0
H24 -122.3 215.0 229.4
H25 -283.5 133.6 254.2

# C=C(C)CC(=O)/N=C\C(C)C

Bonds of each atom but hydrogen, with their lengths:
C1: C2 133.4, H12 108.1, H13 108.2
C2: C1 133.4, C3 149.9, C4 150.9
C3: C2 149.9, H14 109.1, H15 108.8, H16 109.2
C4: C2 150.9, C5 151.6, H17 109.0, H18 108.8
C5: C4 151.6, O6 121.0, N7 140.1
O6: C5 121.0
N7: C5 140.1, C8 127.1
C8: N7 127.1, C9 150.2, H19 109.1
C9: C8 150.2, C10 152.6, C11 152.8, H20 109.1
C10: C9 152.6, H21 109.0, H22 108.9, H23 109.1
C11: C9 152.8, H24 109.1, H25 108.9, H26 108.8

N7=C8 Z: C5 and C9 on the same side

atom x y z
C1 -116.6 154.8 -159.7
C2 -147.7 25.9 -144.9
C3 -258.6 -21.0 -55.6
C4 -70.1 -81.9 -216.5
C5 19.5 -152.8 -116.9
O6 -14.2 -251.4 -55.4
N7 147.8 -97.5 -106.5
C8 182.9 -30.8 -4.2
C9 100.5 3.8 116.5
C10 111.7 153.2 145.3
C11 149.8 -79.2 235.0
H12 -36.7 186.1 -225.4
H13 -171.2 231.9 -106.9
H14 -222.7 -95.3 15.8
H15 -303.2 62.0 -1.2
H16 -336.5 -69.9 -114.5
H17 -138.2 -156.2 -258.1
H18 -9.5 -38.7 -295.8
H19 286.1 4.6 -2.2
H20 -3.7 -21.6 96.5
H21 53.6 178.8 233.9
H22 74.7 212.5 61.8
H23 215.5 181.0 164.2
H24 255.2 -59.1 254.7
H25 93.5 -53.5 324.6
H26 138.0 -185.6 215.4

# CC(=O)O[C@@H]1C[C@@H]1N

Bonds of each atom but hydrogen, with their lengths:
C1: C2 149.7, H9 108.8, H10 108.5, H11 108.6
C2: C1 149.7, O3 120.3, O4 135.0
O3: C2 120.3
O4: C2 135.0, C5 140.8
C5: O4 140.8, C6 149.1, C7 149.7, H12 107.9
C6: C5 149.1, C7 150.9, H13 108.0, H14 107.9
C7: C5 149.7, C6 150.9, N8 143.4, H15 108.4
N8: C7 143.4, H16 100.9, H17 101.2

atom x y z
C1 137.7 118.7 -205.9
C2 16.3 69.8 -133.3
O3 -75.9 10.2 -182.6
O4 23.6 101.1 -2.2
C5 -82.3 52.2 76.7
C6 -42.6 1.3 211.1
C7 -89.3 -94.7 104.5
N8 10.3 -177.5 43.0
H9 224.1 62.3 -171.5
H10 124.3 104.4 -312.6
H11 155.2 223.5 -183.3
H12 -174.6 106.6 63.7
H13 63.6 0.9 230.5
H14 -106.8 21.8 295.4
H15 -189.9 -133.5 115.3
H16 28.6 -259.2 99.3
H17 -21.6 -208.0 -48.1

# C=C[C@@H](OC)O/C=C/c1ccc(OC)cc1

Bonds of each atom but hydrogen, with their lengths:
C1: C2 133.0, H17 108.0, H18 107.9
C2: C1 133.0, C3 149.9, H19 108.3
C3: C2 149.9, O4 138.7, O6 142.5, H20 109.5
O4: C3 138.7, C5 142.0
C5: O4 142.0, H21 109.0, H22 108.4, H23 109.3
O6: C3 142.5, C7 136.9
C7: O6 136.9, C8 133.5, H24 108.1
C8: C7 133.5, C9 146.4, H25 108.3
C9: C8 146.4, C10 139.3, C16 140.3
C10: C9 139.3, C11 139.4, H26 108.2
C11: C10 139.4, C12 138.9, H27 107.9
C12: C11 138.9, O13 136.2, C15 139.7
O13: C12 136.2, C14 141.3
C14: O13 141.3, H28 109.2, H29 109.1, H30 108.6
C15: C12 139.7, C16 138.1, H31 108.0
C16: C9 140.3, C15 138.1, H32 108.2

C3 [C@@H]: H20, O4, O6 clockwise seen from C2
C7=C8 E: O6 and C9 on opposite sides

atom x y z
C1 -377.7 54.5 240.9
C2 -267.9 2.8 295.2
C3 -219.9 -137.3 272.1
O4 -297.6 -197.6 174.3
C5 -269.7 -336.0 159.4
O6 -81.3 -139.2 239.2
C7 -49.9 -72.3 124.0
C8 77.5 -53.3 89.0
C9 120.9 14.3 -33.4
C10 252.0 60.4 -43.4
C11 298.4 127.4 -156.5
C12 212.0 149.1 -263.1
O13 245.7 213.1 -378.5
C14 378.8 259.5 -388.7
C15 80.5 102.5 -255.8
C16 36.3 35.9 -143.2
H17 -439.9 -4.3 175.0
H18 -406.9 156.3 261.8
H19 -205.1 61.2 361.3
H20 -223.4 -195.3 364.9
H21 -168.0 -351.9 123.7
H22 -340.6 -374.4 86.9
H23 -282.8 -388.2 254.5
H24 -134.1 -38.7 65.1
H25 154.6 -88.0 156.7
H26 319.9 44.3 39.3
H27 400.8 161.4 -159.5
H28 401.4 332.5 -310.7
H29 450.1 177.1 -382.8
H30 386.5 307.1 -486.0
H31 15.3 118.6 -340.4
H32 -65.3 -1.4 -141.2